Reaction enthalpies from bond strengths, computed (gas phase, 298.15 K, bond dissociation enthalpies in kcal/mol, ±0.5 kcal/mol)

CC(C)(C)N1CC(Cl)CC1=O + ClCl (chlorine) -> CC(C)(CCl)N1CC(Cl)CC1=O + Cl (hydrogen chloride): ΔH -29.0 kcal/mol
  broken: C-H in CC(C)(C)N1CC(Cl)CC1=O 102.9, Cl-Cl in ClCl (chlorine) 57.8
  formed: C-Cl in CC(C)(CCl)N1CC(Cl)CC1=O 86.7, H-Cl in Cl (hydrogen chloride) 103.0

Cc1nc(CO)c(Cl)o1 + N (ammonia) -> CN (methylamine) + OCc1ncoc1Cl: ΔH 18.3 kcal/mol
  broken: C-C in Cc1nc(CO)c(Cl)o1 114.3, N-H in N (ammonia) 107.2
  formed: C-N in CN (methylamine) 84.2, C-H in OCc1ncoc1Cl 119.0